Vibrations, computed (isolated molecules, harmonic)

COC(=O)n1cnnc1CC#N, C6H6N4O2:

Vibrational wavenumbers, cm⁻¹: 45, 74, 105, 108, 146, 164, 199, 285, 288, 343, 356, 424, 481, 529, 653, 684, 777, 794, 833, 860, 929, 943, 966, 997, 1023, 1163, 1190, 1204, 1232, 1243, 1323, 1337, 1378, 1443, 1455, 1488, 1499, 1509, 1540, 1584, 1830, 2306, 3078, 3087, 3143, 3168, 3198, 3296
Zero-point energy: 339.1 kJ/mol
Entropy at 298.15 K (vibrations below 60 cm^-1 counted as 60): 436.2 J/(mol K)
Rotational constants (GHz): 1.210, 0.907, 0.571

COC(=O)n1cnnc1CCCO, C7H11N3O3:

Vibrational wavenumbers, cm⁻¹: 32, 61, 90, 106, 128, 146, 158, 200, 203, 274, 327, 353, 380, 445, 509, 547, 563, 654, 680, 735, 787, 802, 833, 854, 876, 949, 968, 996, 1017, 1056, 1088, 1108, 1160, 1187, 1190, 1209, 1227, 1234, 1298, 1316, 1350, 1364, 1386, 1413, 1436, 1444, 1482, 1487, 1490, 1499, 1509, 1514, 1546, 1575, 1827, 3013, 3045, 3076, 3087, 3093, 3103, 3149, 3164, 3196, 3296, 3742
Zero-point energy: 508.6 kJ/mol
Entropy at 298.15 K (vibrations below 60 cm^-1 counted as 60): 467.7 J/(mol K)
Rotational constants (GHz): 1.444, 0.537, 0.429